Calculated isomers (isolated molecules, 298.15 K)

C6H15NO (±0.4 kcal/mol):

isomer,enthalpy above the lowest of these (kcal/mol)
CC(C)(C)COCN,1.0
CC(C)CNCCO,5.2
CCCOCN(C)C,16.9
CC(C)COCCN,7.7
COCNCC(C)C,12.2
CC(C)(C)CNCO,0.0

C12H10F4O (±0.3 kcal/mol):

isomer,enthalpy above the lowest of these (kcal/mol)
C=C(CO/C=C\c1ccc(F)cc1)C(F)(F)F,0.0
C=C(CO/C=C/c1ccc(F)cc1)C(F)(F)F,0.5

C5H9ClN2O (±0.19 kcal/mol):

isomer,enthalpy above the lowest of these (kcal/mol)
CC(=O)NC/N=C\CCl,3.1
CC(=O)NC/N=C/CCl,0.0

C13H20N2O4 (±0.3 kcal/mol):

isomer,enthalpy above the lowest of these (kcal/mol)
CC(=O)N[C@@H]1C[C@](CCC=O)(C(C)=O)C[C@H]1C(N)=O,0.0
CC(=O)N[C@@H]1C[C@@](CCC=O)(C(C)=O)C[C@@H]1C(N)=O,6.1
CC(=O)N[C@@H]1C[C@](CCC=O)(C(C)=O)C[C@@H]1C(N)=O,3.4
CC(=O)N[C@@H]1C[C@@](CCC=O)(C(C)=O)C[C@H]1C(N)=O,1.4

C9H7ClF3N7O2 (±0.3 kcal/mol):

isomer,enthalpy above the lowest of these (kcal/mol)
O=C(Cl)[C@@]1(Oc2nc[nH]n2)c2n[nH]nc2[C@H](C(F)F)N[C@H]1F,1.6
O=C(Cl)[C@@]1(Oc2nc[nH]n2)c2n[nH]nc2[C@H](C(F)F)N[C@@H]1F,0.8
O=C(Cl)[C@@]1(Oc2nc[nH]n2)c2n[nH]nc2[C@@H](C(F)F)N[C@H]1F,0.0
O=C(Cl)[C@@]1(Oc2nc[nH]n2)c2n[nH]nc2[C@@H](C(F)F)N[C@@H]1F,0.5

C10H9F3O (±0.2 kcal/mol):

isomer,enthalpy above the lowest of these (kcal/mol)
C#CC/C=C/C=C\C=C\OC(F)(F)F,1.5
C#CC/C=C/C=C\C=C/OC(F)(F)F,1.2
C#CC/C=C/C=C/C=C/OC(F)(F)F,0.4
C#CC/C=C/C=C/C=C\OC(F)(F)F,0.0

C14H20S (±0.2 kcal/mol):

isomer,enthalpy above the lowest of these (kcal/mol)
C=C[C@H](C[C@H](C=C)C(C)C)c1cccs1,0.0
C=C[C@@H](C[C@H](C=C)C(C)C)c1cccs1,0.1

C9H11NO3 (±0.6 kcal/mol):

isomer,enthalpy above the lowest of these (kcal/mol)
COCNC(=O)c1cccc(O)c1,8.5
O=C(NCO)c1cccc(CO)c1,1.9
COc1cccc(C(=O)NCO)c1,7.3
O=C(NCCO)c1cccc(O)c1,0.0